# Calculated enthalpies of isomers (isolated molecules, 298.15 K, ±3 kJ/mol)

## C13H18N2O

isomer: enthalpy above the lowest of these (kJ/mol)
Nc1ccc(CN(C=O)CC2CCC2)cc1: 0.0
CN(C)c1cccc(C(=O)NCC2CC2)c1: 30.5
C=C[C@@H](N/C=C/COC)c1ccc(N)cc1: 121.8

## C10H16O3

C=CCC[C@@H](C)OC(=O)CC(C)=O: 0.0
O=C(O)C[C@H]1CC[C@H]([C@@H]2CO2)CC1: 5.9
COC(=O)CC(=O)/C=C/CC(C)C: 8.6
C=C[C@@H](OC(=O)C[C@H]1CO1)C(C)C: 125.8
C=C[C@@H](OC(=O)COC)C1CCC1: 158.5